**Electron affinities of radicals (computed, isolated molecules, 298.15 K, ±0.5 kcal/mol)**

| radical | anion | electron affinity (kcal/mol) |
| --- | --- | --- |
| C[N]C(=S)NC(=O)O | C[N-]C(=S)NC(=O)O | 88.2 |
| CNC(=S)[N]C(=O)O | CNC(=S)[N-]C(=O)O | 75.5 |
| CNC(=S)NC([O])=O | CNC(=S)NC(=O)[O-] | 92.7 |